**Computed conformers (gas phase, atoms numbered as in the SMILES, hydrogens last, from a machine-learned potential, ±0.4 kJ/mol)**

c1nncc(CS[C@@H]2NCS[C@H]3CCCC[C@H]32)n1:

{"conformer": "1", "shape": "C4-C5-C6-S7 104°; C5-C6-S7-C8 -64°; C6-S7-C8-N9 -139°; S7 on C8 axial; C13 on C12 equatorial; C16 on C17 axial; S11 on C12 axial; C8 on C17 equatorial", "delta_e_kj_per_mol": 0.00}
{"conformer": "2", "shape": "C4-C5-C6-S7 74°; C5-C6-S7-C8 -174°; C6-S7-C8-N9 -58°; S7 on C8 axial; C13 on C12 equatorial; C16 on C17 axial; S11 on C12 axial; C8 on C17 equatorial", "delta_e_kj_per_mol": 0.74}
{"conformer": "3", "shape": "C4-C5-C6-S7 -70°; C5-C6-S7-C8 -178°; C6-S7-C8-N9 -152°; S7 on C8 axial; C13 on C12 equatorial; C16 on C17 axial; S11 on C12 axial; C8 on C17 equatorial", "delta_e_kj_per_mol": 4.88}
{"conformer": "4", "shape": "C4-C5-C6-S7 73°; C5-C6-S7-C8 165°; C6-S7-C8-N9 -162°; S7 on C8 axial; C13 on C12 equatorial; C16 on C17 axial; S11 on C12 axial; C8 on C17 equatorial", "delta_e_kj_per_mol": 5.55}
{"conformer": "5", "shape": "C4-C5-C6-S7 -76°; C5-C6-S7-C8 -59°; C6-S7-C8-N9 -47°", "delta_e_kj_per_mol": 6.99}

c1nncc(OC[C@@H]2C[C@@H]3NCCC[C@@H]3CS2)n1:

{"conformer": "1", "shape": "C4-C5-O6-C7 -177°; C5-O6-C7-C8 76°; O6-C7-C8-C9 177°; C7 on C8 equatorial; N11 on C10 equatorial; C14 on C15 axial; C9 on C10 axial; C16 on C15 equatorial", "delta_e_kj_per_mol": 0.00}
{"conformer": "2", "shape": "C4-C5-O6-C7 -179°; C5-O6-C7-C8 -81°; O6-C7-C8-C9 -60°; C7 on C8 equatorial; N11 on C10 equatorial; C14 on C15 axial; C9 on C10 axial; C16 on C15 equatorial", "delta_e_kj_per_mol": 0.57}
{"conformer": "3", "shape": "C4-C5-O6-C7 -179°; C5-O6-C7-C8 103°; O6-C7-C8-C9 -65°; C7 on C8 equatorial; N11 on C10 equatorial; C14 on C15 axial; C9 on C10 axial; C16 on C15 equatorial", "delta_e_kj_per_mol": 3.15}

c1nncc(OC[C@@H]2C[C@@H]3NCCC[C@H]3CS2)n1:

{"conformer": "1", "shape": "C4-C5-O6-C7 -177°; C5-O6-C7-C8 77°; O6-C7-C8-C9 177°", "delta_e_kj_per_mol": 0.00}
{"conformer": "2", "shape": "C4-C5-O6-C7 -180°; C5-O6-C7-C8 178°; O6-C7-C8-C9 -65°", "delta_e_kj_per_mol": 0.39}
{"conformer": "3", "shape": "C4-C5-O6-C7 -180°; C5-O6-C7-C8 -80°; O6-C7-C8-C9 -58°", "delta_e_kj_per_mol": 0.46}
{"conformer": "4", "shape": "C4-C5-O6-C7 179°; C5-O6-C7-C8 -178°; O6-C7-C8-C9 -176°", "delta_e_kj_per_mol": 1.83}
{"conformer": "5", "shape": "C4-C5-O6-C7 180°; C5-O6-C7-C8 -178°; O6-C7-C8-C9 59°", "delta_e_kj_per_mol": 3.44}

c1nncc(OC[C@@H]2C[C@H]3NCCC[C@@H]3CS2)n1:

{"conformer": "1", "shape": "C4-C5-O6-C7 -178°; C5-O6-C7-C8 179°; O6-C7-C8-C9 68°; C7 on C8 axial; N11 on C10 equatorial; C14 on C15 equatorial; C9 on C10 equatorial; C16 on C15 equatorial", "delta_e_kj_per_mol": 0.00}
{"conformer": "2", "shape": "C4-C5-O6-C7 -180°; C5-O6-C7-C8 -105°; O6-C7-C8-C9 68°; C7 on C8 axial; N11 on C10 equatorial; C14 on C15 equatorial; C9 on C10 equatorial; C16 on C15 equatorial", "delta_e_kj_per_mol": 0.79}
{"conformer": "3", "shape": "C4-C5-O6-C7 -179°; C5-O6-C7-C8 179°; O6-C7-C8-C9 67°; C7 on C8 axial; N11 on C10 equatorial; C14 on C15 equatorial; C9 on C10 equatorial; C16 on C15 equatorial", "delta_e_kj_per_mol": 1.82}
{"conformer": "4", "shape": "C4-C5-O6-C7 -180°; C5-O6-C7-C8 -82°; O6-C7-C8-C9 -65°", "delta_e_kj_per_mol": 13.89}
{"conformer": "5", "shape": "C4-C5-O6-C7 -179°; C5-O6-C7-C8 180°; O6-C7-C8-C9 54°", "delta_e_kj_per_mol": 18.04}

c1nncc(OC[C@@H]2C[C@H]3NCCC[C@H]3CS2)n1:

{"conformer": "1", "shape": "C4-C5-O6-C7 179°; C5-O6-C7-C8 179°; O6-C7-C8-C9 -66°; C7 on C8 equatorial; N11 on C10 axial; C14 on C15 equatorial; C9 on C10 equatorial; C16 on C15 axial", "delta_e_kj_per_mol": 0.00}
{"conformer": "2", "shape": "C4-C5-O6-C7 180°; C5-O6-C7-C8 130°; O6-C7-C8-C9 -69°; C7 on C8 equatorial; N11 on C10 axial; C14 on C15 equatorial; C9 on C10 equatorial; C16 on C15 axial", "delta_e_kj_per_mol": 4.38}
{"conformer": "3", "shape": "C4-C5-O6-C7 2°; C5-O6-C7-C8 178°; O6-C7-C8-C9 -64°; C7 on C8 equatorial; N11 on C10 axial; C14 on C15 equatorial; C9 on C10 equatorial; C16 on C15 axial", "delta_e_kj_per_mol": 17.34}
{"conformer": "4", "shape": "C4-C5-O6-C7 179°; C5-O6-C7-C8 -81°; O6-C7-C8-C9 -59°", "delta_e_kj_per_mol": 18.40}
{"conformer": "5", "shape": "C4-C5-O6-C7 180°; C5-O6-C7-C8 -80°; O6-C7-C8-C9 -53°", "delta_e_kj_per_mol": 19.61}

c1nncc2c1[C@H]1CCCCC[C@@H]21:

{"conformer": "1", "shape": "differs in other angles", "delta_e_kj_per_mol": 0.00}
{"conformer": "2", "shape": "differs in other angles", "delta_e_kj_per_mol": 3.10}
{"conformer": "3", "shape": "differs in other angles", "delta_e_kj_per_mol": 9.00}